Proton affinities (calculated, isolated molecules, 298.15 K, from a machine-learned potential, ±2 kJ/mol):

CSC[Si](C)(C)C

{"ion_formed": "C[SH+]C[Si](C)(C)C", "atom": "S", "proton_affinity_kj_per_mol": 868}

C[Si](C)(C)C1C=C1Oc1ccccc1

{"ion_formed": "C[Si](C)(C)C1C=C1[OH+]c1ccccc1", "atom": "O", "proton_affinity_kj_per_mol": 756}

COC(=O)c1cc(N)cc(-c2ccccc2)c1

{"ion_formed": "COC(=O)c1cc([NH3+])cc(-c2ccccc2)c1", "atom": "N", "proton_affinity_kj_per_mol": 882}
{"ion_formed": "COC(=[OH+])c1cc(N)cc(-c2ccccc2)c1", "atom": "O", "proton_affinity_kj_per_mol": 870}

COC(=O)c1ccc(N(C)C)nc1

{"ion_formed": "COC(=O)c1ccc(N(C)C)[nH+]c1", "atom": "N", "proton_affinity_kj_per_mol": 962}
{"ion_formed": "COC(=O)c1ccc([NH+](C)C)nc1", "atom": "N", "proton_affinity_kj_per_mol": 917}
{"ion_formed": "COC(=[OH+])c1ccc(N(C)C)nc1", "atom": "O", "proton_affinity_kj_per_mol": 893}